# Calculated conformers of CS(=O)(=O)/C=C\[C@H](O)CCl (isolated molecules, atoms numbered as in the SMILES, hydrogens last, ±0.4 kJ/mol)

conformer: shape | relative energy (kJ/mol)
1: C1-S2-C5-C6 -87°; C5-C6-C7-O8 -83°; C6-C7-O8-H17 73°; C6-C7-C9-Cl10 -61°; hydrogen bond O8-H···O3 2.04 Å | 0.00
2: C1-S2-C5-C6 -87°; C5-C6-C7-O8 27°; C6-C7-O8-H17 -67°; C6-C7-C9-Cl10 -59°; hydrogen bond O8-H···O3 1.82 Å | 0.39
3: C1-S2-C5-C6 90°; C5-C6-C7-O8 -31°; C6-C7-O8-H17 73°; C6-C7-C9-Cl10 -63°; hydrogen bond O8-H···O4 1.83 Å | 1.97
4: C1-S2-C5-C6 76°; C5-C6-C7-O8 -10°; C6-C7-O8-H17 54°; C6-C7-C9-Cl10 60°; hydrogen bond O8-H···O4 1.82 Å | 2.54